## Bond strengths, calculated (isolated molecules, 298.15 K, some bonds left out, ±0.02 eV)

### COC(=O)N1C=CCC1

bond	radicals formed	bond dissociation enthalpy (eV)
C-H	COC(=O)N1C=C[CH]C1 + [H]	3.508
C-N	CO[C]=O + C1=C[N]CC1	3.553
C-H	COC(=O)N1[CH]CC=C1 + [H]	3.956
C-O	C[O] + O=[C]N1C=CCC1	4.281
C-H	[CH2]OC(=O)N1C=CCC1 + [H]	4.298
C-H	COC(=O)N1C=[C]CC1 + [H]	5.109

### COCN1C=CCC1

bond	radicals formed	bond dissociation enthalpy (eV)
C-N	[CH2]OC + C1=C[N]CC1	2.859
C-O	C[O] + [CH2]N1C=CCC1	3.467
C-H	COCN1C=C[CH]C1 + [H]	3.518
C-O	[CH3] + [O]CN1C=CCC1	3.620
C-H	COCN1[CH]CC=C1 + [H]	3.891
C-H	CO[CH]N1C=CCC1 + [H]	4.033
C-H	[CH2]OCN1C=CCC1 + [H]	4.176
C-H	COCN1[C]=CCC1 + [H]	5.022
C-H	COCN1C=[C]CC1 + [H]	5.076